Calculated bond dissociation enthalpy by substituent (gas phase, 298.15 K, ±2 kJ/mol):

substituent,molecule,product,bond dissociation enthalpy (kJ/mol)
cyclobutyl,CP(C)CC(CO)C1CCC1,CP(C)CC(C[O])C1CCC1 + [H],436.2
allyl,C=CCC(CO)CP(C)C,C=CCC(C[O])CP(C)C + [H],437.5
cyclopropyl,CP(C)CC(CO)C1CC1,CP(C)CC(C[O])C1CC1 + [H],440.8
isopropyl,CC(C)C(CO)CP(C)C,CC(C)C(C[O])CP(C)C + [H],441.6
H,CP(C)CCCO,CP(C)CCC[O] + [H],443.1
methylsulfonyl,CP(C)CC(CO)S(C)(=O)=O,CP(C)CC(C[O])S(C)(=O)=O + [H],445.2
aminomethyl,CP(C)CC(CN)CO,CP(C)CC(CN)C[O] + [H],451.9